# Calculated electron affinities of radicals (gas phase, 298.15 K, ±1.7 kJ/mol)

radical,anion,electron affinity (kJ/mol)
[O]C1C=C1,[O-]C1C=C1,155.2
[O]CC1C=C1,[O-]CC1C=C1,168.5
[S]C1C=C1,[S-]C1C=C1,186.7
[O]CCC1=CC1,[O-]CCC1=CC1,192.5
[O]CC1=CC1,[O-]CC1=CC1,201.8
[O]CCC1=CC1[N+](=O)[O-],O=[N+]([O-])C1C=C1CC[O-],240.6
[O]B(O)C1C=C1,[O-]B(O)C1C=C1,276.1